**Heats of reaction (computed, gas phase, 298.15 K, ±0.017 to 0.04 eV)**

| reaction | type | heat of reaction (eV) | ΔG (eV) |
| --- | --- | --- | --- |
| CC(C)P(C)(C)=O + C = CC + CCP(C)(C)=O | exchange of groups with methane | 0.137 | 0.087 |
| CC(C)S + C = CC + CCS | exchange of groups with methane | 0.203 | 0.160 |
| CC(C)[N+](=O)[O-] + ClCl = CC(CCl)[N+](=O)[O-] + Cl | chlorination of a saturated carbon | -1.127 | -1.105 |
| CC(C=O)CC(C)(C)C + C#N = CC(CC(C)(C)C)C(O)C#N | addition of hydrogen cyanide to the carbonyl group | -0.572 | -0.083 |
| CC(C=O)CC(F)(F)F + C = CC + O=CCCC(F)(F)F | exchange of groups with methane | 0.124 | 0.073 |
| CC(C=O)CCc1ccccc1 + O[N+](=O)[O-] = CC(C=O)CCc1ccccc1[N+](=O)[O-] + O | nitration of the aromatic ring with nitric acid | -1.236 | -1.157 |
| CC(C=O)CN(C)C + C = CCC=O + CCN(C)C | exchange of groups with methane | 0.172 | 0.075 |
| CC(C=O)CS(C)(=O)=O + NO = CC(C=NO)CS(C)(=O)=O + O | oxime formation | -0.534 | -0.466 |
| CC(C=[N+]=[N-])CC1CC1 + ClCl = CC(C=[N+]=[N-])CC1CC1Cl + Cl | chlorination of a saturated carbon | -1.232 | -1.201 |
| CC(C=[N+]=[N-])CS(C)(=O)=O + C = CC(C)C=[N+]=[N-] + CS(C)(=O)=O | exchange of groups with methane | 0.101 | 0.010 |
| CC(CBr)C(=O)O + Cl = CC(CCl)C(=O)O + Br | exchange of bromine for chlorine | 0.089 | 0.086 |
| CC(CBr)C(N)=O + ClCl = NC(=O)C(CCl)CBr + Cl | chlorination of a saturated carbon | -1.183 | -1.164 |